Calculated proton affinities (isolated molecules, 298.15 K, machine-learned potential, ±1.8 kJ/mol)

COO (methyl hydroperoxide):

ion formed: atom, proton affinity (kJ/mol)
- C[OH+]O: O, 722.5
- CO[OH2+]: O, 705.5

COc1ccc(COO)cc1:

- C[OH+]c1ccc(COO)cc1: O, 787.9

CS(=O)COO:

- CS(=[OH+])COO: O, 872.8

N#CCCOO:

- [NH+]#CCCOO: N, 798.3
- N#CCCO[OH2+]: O, 728.3
- N#CCC[OH+]O: O, 716.2